# Geometry, computed (gas phase, Å, at the energy minimum)

26
C7H14N2O3
H 2.3329 -0.6586 -2.8692
C -0.8962 1.2194 0.7539
C 0.5641 1.2529 0.2539
H 1.1285 -1.3451 -0.7293
O -2.2442 -1.8208 0.8900
H -1.6116 -3.7695 1.2266
H -3.2404 -3.3154 1.8029
C 0.1067 0.3713 -0.9397
H -1.7818 -2.7703 2.6784
C 1.1701 2.5937 -0.0808
N 2.1267 -0.1515 -2.0202
H 2.8971 -0.3088 -1.3797
H -0.1806 1.0230 -1.7682
H -1.0625 1.0858 1.8199
O 2.4276 2.4695 -0.7148
O -0.0113 -1.7554 1.0589
H -1.4646 2.0802 0.4049
H 0.4678 3.1516 -0.7146
C -2.2087 -2.9987 1.7057
N 0.9111 -0.6983 -1.4774
H 1.3326 3.1810 0.8236
H 1.2165 0.6834 0.9171
C -1.1662 -0.0192 -0.1576
H -2.1024 -0.0277 -0.7072
H 2.3324 1.8097 -1.4171
C -1.0438 -1.2823 0.6399

Structure: COC(=O)[C@H]1C[C@H](CO)[C@H]1NN

26
C7H14N2O3
H 2.5021 1.1007 -0.8135
C -0.2672 1.5262 -0.5807
O 2.5643 -0.2066 -2.4308
O -0.2357 0.7699 2.3856
H -3.5950 -0.1022 3.5806
C -1.1077 0.4356 1.6215
C -2.5598 0.1784 3.4268
N -0.0635 -1.9057 -0.6461
H 2.0005 1.7925 -2.3680
H 1.0491 -0.5143 0.4092
H 3.4767 0.0101 -2.6284
H 0.3760 2.0661 0.1140
C -0.9285 0.3278 0.1397
H -0.8090 -1.9397 -1.3293
H 1.6551 -2.0388 -1.7035
H -2.3728 1.1840 3.7936
C 0.2544 -0.5372 -0.3405
H -1.8558 0.0234 -0.3423
N 1.0255 -2.6525 -1.1923
H 1.5384 -3.0410 -0.4127
C 1.9685 0.8926 -1.7464
O -2.3508 0.1180 2.0114
H -1.8932 -0.5143 3.9334
H -0.9268 2.2214 -1.0923
C 0.5442 0.5309 -1.4351
H 0.0111 0.2749 -2.3539

Structure: COC(=O)[C@H]1C[C@@H](CO)[C@@H]1NN

21
C6H11NO3
H -1.4244 3.4046 1.8559
H -0.5096 -3.0102 -1.9816
H 1.0609 -1.3534 -2.6924
H -1.3140 0.0464 -1.4975
H 1.9727 -0.8650 -0.1578
C 0.9696 -0.6671 0.2083
H -1.2458 2.0502 2.9835
C 0.3517 -2.5995 -1.4434
C -0.5681 1.3219 0.5375
O 1.3622 -2.2018 -2.3441
H 0.7646 -3.3883 -0.8142
H 1.0690 1.3385 -0.8233
H 0.9377 -0.7459 1.2908
C 0.3663 0.6149 -0.4121
C -0.1012 -1.4340 -0.5923
H -0.9603 -1.7141 0.0217
O 0.1090 2.0775 1.4096
O -1.7695 1.2159 0.5273
C -0.7090 2.7649 2.3652
N -0.3377 -0.2086 -1.4057
H -0.0244 3.3531 2.9646

Structure: COC(=O)[C@H]1C[C@H](CO)N1

21
C6H11NO3
H 1.7164 -0.2400 1.1863
H -1.8500 2.7536 -0.3478
H -0.9481 -2.4448 -0.2462
C -0.4138 -1.5070 -0.3590
C 1.1248 -1.6348 -0.3022
C -0.5855 0.7690 0.8147
O -1.8944 1.0151 0.7856
O 0.2610 1.6303 0.7301
N 1.1173 -1.0479 1.0635
O 1.3593 0.4154 -1.6433
H 1.3491 0.9447 -0.8384
C -2.2440 2.3938 0.5985
H -3.3270 2.4198 0.6004
H -0.7991 -0.9521 -1.2094
C 1.8911 -0.8612 -1.3556
H 1.4999 -2.6600 -0.2953
H 2.9404 -0.7902 -1.0456
H 1.8614 -1.4180 -2.2925
C -0.3047 -0.7027 0.9626
H -0.9129 -1.0789 1.7855
H -1.8411 2.9958 1.4080

Structure: COC(=O)[C@H]1C[C@@H](CO)N1